Isomers, computed (isolated molecules, 298.15 K, machine-learned potential, ±0.9 kJ/mol):

**C12H18N2O**

| isomer | ΔH relative to the lowest isomer listed (kJ/mol) |
| --- | --- |
| CCc1ccnn1/C=C\OCCC1CC1 | 0 |
| CCc1ccnn1/C=C/OCCC1CC1 | 2 |

**C6H10ClNO2**

| isomer | ΔH relative to the lowest isomer listed (kJ/mol) |
| --- | --- |
| CC(=O)N[C@H]1CC[C@@]1(O)Cl | 0 |
| CC(=O)N[C@H]1CC[C@]1(O)Cl | 13 |

**C5H10ClN**

| isomer | ΔH relative to the lowest isomer listed (kJ/mol) |
| --- | --- |
| CCC/C=N/CCl | 0 |
| CCC/C=N\CCl | 12 |

**C10H18N4S**

| isomer | ΔH relative to the lowest isomer listed (kJ/mol) |
| --- | --- |
| NN[C@H]1CCCCC[C@H]1Sc1c[nH]cn1 | 0 |
| NN[C@H]1CCCCC[C@@H]1Sc1c[nH]cn1 | 4 |

**C13H14OS**

| isomer | ΔH relative to the lowest isomer listed (kJ/mol) |
| --- | --- |
| CS[C@@H]1C=C[C@@H](Oc2ccccc2)C=C1 | 0 |
| CS[C@@H]1C=C[C@H](Oc2ccccc2)C=C1 | 0 |

**C6H8F3NO2**

| isomer | ΔH relative to the lowest isomer listed (kJ/mol) |
| --- | --- |
| C=C(N)CO/C=C\OC(F)(F)F | 0 |
| C=C(N)CO/C=C/OC(F)(F)F | 1 |

**C7H10ClFO**

| isomer | ΔH relative to the lowest isomer listed (kJ/mol) |
| --- | --- |
| C=C(CF)CO/C=C/CCl | 0 |
| C=C(CF)CO/C=C\CCl | 1 |

**C9H20N2OSi**

| isomer | ΔH relative to the lowest isomer listed (kJ/mol) |
| --- | --- |
| CC(=O)N[C@H]1CNC[C@@H]1[Si](C)(C)C | 0 |
| CC(=O)N[C@H]1CNC[C@H]1[Si](C)(C)C | 2 |